A distorted molecule, calculated positions (Å) and forces (kcal/mol/Å, ±0.2). Atoms in the order of the SMILES, hydrogens last

**O=C(CC(=O)c1cccs1)c1ccccc1**

Energy above the relaxed shape: 6.8 kcal/mol

O1: at (-0.159, 0.698, -2.145); force (6.8, 18.9, -12.5)
C2: at (-0.464, -0.074, -1.276); force (-19.4, -21.6, 11.1)
C3: at (-1.812, 0.073, -0.526); force (27.8, 36.1, -14.1)
C4: at (-1.602, 0.483, 0.933); force (-20.0, -10.2, -34.0)
O5: at (-1.931, -0.291, 1.796); force (0.8, -10.0, 27.6)
C6: at (-1.111, 1.813, 1.190); force (13.0, 29.9, 13.2)
C7: at (-0.740, 2.829, 0.327); force (6.7, 9.2, 16.7)
C8: at (-0.274, 4.016, 1.007); force (-10.7, -27.6, -25.7)
C9: at (-0.336, 3.856, 2.349); force (6.1, 17.0, 32.5)
S10: at (-0.917, 2.325, 2.849); force (0.5, 0.2, -11.2)
C11: at (0.378, -1.258, -0.962); force (40.3, 3.3, -35.7)
C12: at (0.019, -2.206, -0.039); force (-16.4, -3.3, 29.0)
C13: at (0.850, -3.286, 0.235); force (30.6, 13.8, -41.0)
C14: at (2.041, -3.457, -0.501); force (-24.1, 16.8, 4.6)
C15: at (2.413, -2.539, -1.492); force (-21.9, 10.1, 14.7)
C16: at (1.600, -1.440, -1.719); force (-28.2, 5.2, 14.6)
H17: at (-2.367, -0.828, -0.599); force (-10.0, -19.0, 6.2)
H18: at (-2.352, 0.864, -1.065); force (3.8, -4.4, 4.9)
H19: at (-0.760, 2.750, -0.740); force (-1.1, -3.8, -8.4)
H20: at (0.084, 4.881, 0.470); force (-1.0, 1.6, 4.5)
H21: at (-0.057, 4.607, 3.113); force (-5.4, -16.1, -14.1)
H22: at (-0.891, -2.066, 0.560); force (9.6, -3.9, -7.6)
H23: at (0.604, -4.004, 0.951); force (-10.7, -20.2, 24.1)
H24: at (2.651, -4.295, -0.290); force (12.2, -15.3, 3.3)
H25: at (3.319, -2.630, -2.044); force (11.2, -6.0, -6.3)
H26: at (1.846, -0.707, -2.479); force (-0.8, -0.7, 3.4)